Vibrations, computed (isolated molecules, harmonic):

COCSC(=O)CBr, C4H7BrO2S

Vibrational wavenumbers, cm⁻¹: 37, 39, 85, 136, 156, 213, 226, 328, 357, 469, 488, 550, 656, 695, 719, 903, 935, 981, 1052, 1146, 1184, 1195, 1226, 1243, 1322, 1340, 1465, 1469, 1488, 1497, 1516, 1744, 3020, 3047, 3088, 3107, 3150, 3157, 3189
Zero-point energy: 3.014 eV
Entropy at 298.15 K (vibrations below 60 cm^-1 counted as 60): 420.6 J/(mol K)
Rotational constants (GHz): 2.083, 0.581, 0.537

C[Si](C)(C)[C@@H]1OCOO1, C5H12O3Si

Vibrational wavenumbers, cm⁻¹: 43, 80, 104, 135, 153, 158, 165, 186, 192, 212, 282, 305, 376, 612, 649, 684, 709, 711, 729, 746, 767, 784, 814, 872, 873, 884, 971, 990, 1076, 1096, 1152, 1225, 1289, 1291, 1298, 1329, 1338, 1400, 1456, 1461, 1462, 1467, 1470, 1479, 1534, 2987, 3032, 3032, 3034, 3041, 3113, 3115, 3118, 3120, 3121, 3122, 3125
Zero-point energy: 4.585 eV
Entropy at 298.15 K (vibrations below 60 cm^-1 counted as 60): 448.8 J/(mol K)
Rotational constants (GHz): 2.297, 0.930, 0.853

C[C@@H](CCO)Oc1nccnc1C(=O)O, C9H12N2O4

Vibrational wavenumbers, cm⁻¹: 36, 56, 77, 116, 120, 131, 167, 204, 226, 243, 277, 295, 346, 387, 413, 448, 467, 527, 553, 563, 586, 635, 679, 724, 742, 781, 830, 843, 868, 870, 886, 963, 983, 984, 994, 1080, 1090, 1128, 1133, 1155, 1165, 1188, 1238, 1261, 1282, 1284, 1332, 1352, 1377, 1391, 1414, 1417, 1420, 1445, 1469, 1475, 1495, 1497, 1507, 1524, 1586, 1616, 1823, 3010, 3038, 3045, 3069, 3081, 3094, 3126, 3137, 3188, 3215, 3628, 3741
Zero-point energy: 5.860 eV
Entropy at 298.15 K (vibrations below 60 cm^-1 counted as 60): 491.9 J/(mol K)
Rotational constants (GHz): 0.826, 0.510, 0.375

O=C(O)/C=C/C(=O)OCC(F)(F)F, C6H5F3O4

Vibrational wavenumbers, cm⁻¹: 24, 39, 54, 61, 119, 143, 146, 218, 231, 281, 295, 363, 430, 529, 541, 585, 587, 622, 654, 679, 763, 788, 873, 912, 946, 982, 1003, 1011, 1083, 1157, 1207, 1212, 1216, 1278, 1308, 1322, 1345, 1398, 1459, 1499, 1712, 1790, 1807, 3091, 3152, 3214, 3216, 3772
Zero-point energy: 3.169 eV
Entropy at 298.15 K (vibrations below 60 cm^-1 counted as 60): 476.2 J/(mol K)
Rotational constants (GHz): 2.308, 0.258, 0.242